**Isomers (calculated, gas phase, 298.15 K, ±0.19 kcal/mol)**

C8H10O:

isomer	enthalpy above the lowest of these (kcal/mol)
C#C[C@@H]1C[C@@H](C=C)CO1	0.0
C#C[C@@H]1C[C@H](C=C)CO1	0.2

C5H9BrOS:

isomer	enthalpy above the lowest of these (kcal/mol)
CS[C@@H]1C[C@@H](Br)CO1	0.0
CS[C@@H]1C[C@H](Br)CO1	0.2

C9H17N:

isomer	enthalpy above the lowest of these (kcal/mol)
C[C@@H]1CN[C@@H]2CCCC[C@@H]12	0.0
C[C@@H]1CN[C@H]2CCCC[C@@H]12	0.1
C[C@@H]1CN[C@@H]2CCCC[C@H]12	0.2
C[C@@H]1CN[C@H]2CCCC[C@H]12	1.3